**Geometry, calculated (isolated molecules, Å, at the energy minimum)**

23
C9H11O2P
H 0.8352 -1.3265 -1.3424
C -2.2221 -2.2273 0.2997
C -1.1055 1.2350 -0.2782
H -2.8247 -3.0941 0.0328
C -0.1065 2.1304 0.0828
H -1.3806 -2.0608 -1.9874
C 1.2393 1.8034 -0.0775
H -2.7194 -1.6694 1.0891
C -0.7857 -0.0235 -0.7931
C 1.5573 0.5496 -0.5995
H 2.5360 3.4356 -0.5818
H -0.3752 3.0981 0.4865
H 3.2410 2.2797 0.5419
P -2.1464 -1.1546 -1.2242
H -2.1446 1.5163 -0.1611
C -0.8725 -2.6909 0.7457
C 2.3186 2.7888 0.2692
O -0.4623 -2.0552 1.8612
H 2.5970 0.2758 -0.7275
O -0.1930 -3.5086 0.1788
H 2.0185 3.4255 1.0995
H 0.4327 -2.3727 2.0375
C 0.5629 -0.3547 -0.9519
SMILES: Cc1ccc([P@H]CC(=O)O)cc1

27
C12H13PS
C -1.0980 0.6725 0.3122
P 0.1964 2.5263 -1.4015
C 2.2409 -0.3890 1.8987
C 2.1280 1.3035 0.3017
H -1.7371 -1.8421 -2.5387
H 2.5538 2.9207 -1.0468
H -3.7389 -2.6805 -0.4208
C -0.6923 0.9954 -0.9846
C -1.9748 -1.4579 -0.4410
C 1.9504 2.0129 -0.9941
C -1.7360 -0.5339 0.5751
C -0.9409 0.0743 -2.0059
H -0.6449 0.3087 -3.0211
H -2.0403 -0.7662 1.5877
H -2.2551 -3.5676 -0.7430
C -1.5623 -1.1384 -1.7347
H -2.6176 -3.0147 0.8942
H 2.3233 0.7465 3.7820
H -0.0471 3.2035 -0.1858
C -2.6824 -2.7531 -0.1601
S 2.1809 2.1593 1.7964
H -0.8993 1.3602 1.1241
H 2.1146 -0.7669 -0.2832
C 2.1632 -0.0463 0.5201
C 2.2570 0.7089 2.7081
H 2.2817 -1.4013 2.2698
H 2.2770 1.3651 -1.8088
SMILES: Cc1ccc([P@H]Cc2cccs2)cc1